Proton affinities of CS(=O)c1ccnc(O)c1, computed (isolated molecules, 298.15 K, ±0.02 eV)

| ion formed | atom | proton affinity (eV) |
| --- | --- | --- |
| CS(=O)c1cc[nH+]c(O)c1 | N | 9.386 |
| CS(=[OH+])c1ccnc(O)c1 | O | 9.056 |
| CS(=O)c1ccnc([OH2+])c1 | O | 7.562 |